Geometry and vibrations (computed, gas phase, Å, at the energy minimum)

**NC[C@H]1CC[C@@H](CCO)CC1, C9H19NO**

Frequencies (harmonic, cm-1): 37, 58, 89, 124, 198, 216, 222, 254, 266, 293, 321, 365, 415, 432, 455, 504, 531, 632, 773, 793, 797, 859, 867, 910, 922, 948, 962, 984, 1008, 1041, 1060, 1079, 1099, 1107, 1116, 1119, 1135, 1167, 1182, 1215, 1226, 1264, 1282, 1296, 1306, 1313, 1331, 1349, 1361, 1371, 1385, 1393, 1394, 1403, 1414, 1435, 1455, 1476, 1484, 1491, 1495, 1506, 1524, 1533, 1657, 2972, 2996, 3008, 3009, 3011, 3019, 3021, 3028, 3030, 3046, 3057, 3066, 3072, 3073, 3080, 3098, 3500, 3588, 3858
Zero-point energy: 7.577 eV
Entropy at 298.15 K (vibrations below 60 cm^-1 counted as 60): 450.3 J/(mol K)
Rotational constants (GHz): 2.226, 0.531, 0.497

30
C9H19NO
N -0.9083 -0.7663 3.4611
C -0.8910 -1.3563 2.1232
C -1.5929 -0.4457 1.1195
C -0.9289 0.9269 1.0005
C 0.4231 0.8637 0.2945
C 0.3118 0.2168 -1.0843
C 1.6578 0.1087 -1.7951
C 2.3399 1.4328 -2.0599
O 1.4741 2.2206 -2.8710
C -0.3303 -1.1637 -0.9636
C -1.6830 -1.1028 -0.2589
H -1.8609 -0.6985 3.7964
H -0.4142 -1.3582 4.1146
H -1.3675 -2.3441 2.0793
H 0.1531 -1.4982 1.8421
H -2.6133 -0.2984 1.4920
H -0.8168 1.3652 1.9914
H -1.5901 1.5807 0.4244
H 0.8228 1.8751 0.2058
H 1.1386 0.2978 0.9016
H -0.3451 0.8433 -1.6963
H 2.3334 -0.5111 -1.1970
H 1.5170 -0.4016 -2.7511
H 2.5541 1.9489 -1.1201
H 3.2903 1.2604 -2.5722
H 1.9081 3.0547 -3.0537
H 0.3497 -1.8259 -0.4172
H -0.4514 -1.5993 -1.9582
H -2.3709 -0.5205 -0.8781
H -2.1094 -2.1050 -0.1699

**NC[C@H]1CC[C@H](CO)CC1, C8H17NO**

Frequencies (harmonic, cm-1): 66, 98, 135, 154, 211, 230, 244, 256, 283, 309, 394, 444, 449, 478, 496, 588, 787, 801, 826, 866, 905, 928, 957, 974, 993, 1029, 1051, 1072, 1081, 1096, 1105, 1132, 1140, 1181, 1189, 1232, 1247, 1278, 1294, 1310, 1316, 1342, 1343, 1351, 1385, 1389, 1392, 1404, 1413, 1428, 1430, 1485, 1490, 1496, 1505, 1512, 1516, 1659, 2971, 2977, 2992, 2996, 3004, 3009, 3013, 3020, 3054, 3056, 3062, 3066, 3091, 3102, 3501, 3588, 3851
Zero-point energy: 6.789 eV
Entropy at 298.15 K (vibrations below 60 cm^-1 counted as 60): 423.6 J/(mol K)
Rotational constants (GHz): 3.194, 0.624, 0.549

27
C8H17NO
N 3.1188 0.7494 1.6640
C 1.8703 1.4599 1.3900
C 1.0264 0.7118 0.3690
C 0.6157 -0.6703 0.8659
C -0.2313 -1.4043 -0.1678
C -1.4709 -0.6022 -0.5539
C -2.2995 -1.3052 -1.6157
O -2.8301 -2.5519 -1.1927
C -1.0653 0.7866 -1.0398
C -0.2096 1.5202 -0.0126
H 3.6298 1.2057 2.4072
H 3.7159 0.7753 0.8473
H 2.0261 2.4859 1.0340
H 1.3119 1.5284 2.3267
H 1.6344 0.5794 -0.5370
H 1.5020 -1.2470 1.1258
H 0.0338 -0.5491 1.7865
H -0.5185 -2.3822 0.2264
H 0.3685 -1.5823 -1.0685
H -2.0985 -0.4913 0.3374
H -1.6979 -1.4308 -2.5239
H -3.1637 -0.6944 -1.8748
H -2.0974 -3.1493 -1.0353
H -1.9562 1.3725 -1.2768
H -0.4965 0.6847 -1.9708
H -0.8042 1.7022 0.8892
H 0.0861 2.4980 -0.3995

**NC[C@H]1CC[C@@H](S)CC1, C7H15NS**

Frequencies (harmonic, cm-1): 62, 104, 181, 199, 220, 244, 269, 295, 330, 408, 416, 427, 504, 620, 724, 787, 796, 854, 875, 905, 912, 948, 968, 987, 1030, 1057, 1090, 1101, 1107, 1113, 1177, 1197, 1212, 1263, 1292, 1305, 1312, 1325, 1357, 1368, 1372, 1381, 1391, 1401, 1436, 1483, 1490, 1494, 1504, 1524, 1659, 2692, 2974, 3002, 3021, 3022, 3028, 3031, 3038, 3069, 3078, 3090, 3094, 3101, 3502, 3589
Zero-point energy: 5.878 eV
Entropy at 298.15 K (vibrations below 60 cm^-1 counted as 60): 406.8 J/(mol K)
Rotational constants (GHz): 2.632, 0.741, 0.691

24
C7H15NS
N 1.0846 1.9743 1.8376
C 1.3167 0.7890 1.0148
C 0.1672 -0.2048 1.1598
C -1.1807 0.3808 0.7362
C -1.2832 0.5785 -0.7750
C -1.0074 -0.7232 -1.5177
S -1.1921 -0.5474 -3.3168
C 0.3489 -1.3000 -1.1299
C 0.4466 -1.4932 0.3834
H 1.8201 2.6530 1.6957
H 1.1062 1.7251 2.8182
H 2.2505 0.2665 1.2587
H 1.4041 1.1217 -0.0199
H 0.1058 -0.4592 2.2238
H -1.9715 -0.3055 1.0531
H -1.3460 1.3285 1.2466
H -0.5642 1.3324 -1.1075
H -2.2714 0.9525 -1.0419
H -1.7848 -1.4486 -1.2580
H -0.2381 0.3800 -3.4681
H 1.1311 -0.6193 -1.4779
H 0.5077 -2.2468 -1.6454
H 1.4325 -1.8842 0.6442
H -0.2825 -2.2501 0.6859

**NC[C@H]1CC[C@H]([N+](=O)[O-])CC1, C7H14N2O2**

Frequencies (harmonic, cm-1): 25, 63, 114, 158, 195, 227, 236, 246, 288, 348, 415, 451, 466, 532, 547, 731, 759, 799, 808, 842, 891, 919, 938, 960, 980, 1019, 1043, 1055, 1080, 1096, 1123, 1139, 1187, 1212, 1245, 1274, 1293, 1309, 1325, 1342, 1344, 1349, 1385, 1389, 1394, 1408, 1418, 1431, 1491, 1497, 1503, 1512, 1517, 1607, 1661, 2977, 2984, 3012, 3018, 3049, 3050, 3056, 3075, 3092, 3100, 3112, 3116, 3504, 3591
Zero-point energy: 5.971 eV
Entropy at 298.15 K (vibrations below 60 cm^-1 counted as 60): 429.8 J/(mol K)
Rotational constants (GHz): 2.945, 0.524, 0.494

25
C7H14N2O2
N 1.4359 3.0370 0.0938
C 0.2245 2.4168 -0.4387
C 0.3163 0.8994 -0.3722
C 0.4436 0.3992 1.0635
C 0.5352 -1.1220 1.1205
C -0.6802 -1.7322 0.4405
N -0.5725 -3.2294 0.4773
O -1.4276 -3.8446 1.0975
O 0.3680 -3.7394 -0.1127
C -0.8120 -1.2703 -1.0020
C -0.8886 0.2527 -1.0493
H 2.2121 2.8768 -0.5351
H 1.3217 4.0390 0.1602
H 0.0041 2.7110 -1.4724
H -0.6180 2.7472 0.1734
H 1.2167 0.5918 -0.9206
H 1.3146 0.8481 1.5366
H -0.4325 0.7351 1.6292
H 1.4316 -1.4668 0.6027
H 0.5933 -1.4674 2.1532
H -1.5864 -1.5159 1.0028
H -1.6975 -1.7171 -1.4556
H 0.0595 -1.6197 -1.5574
H -1.8018 0.5903 -0.5476
H -0.9601 0.5805 -2.0877